**Enthalpies of homolysis, computed (gas phase, 298.15 K, some bonds left out, ±2 kJ/mol)**

CC(=O)CC(=O)C=CO:

bond: radicals formed, enthalpy of homolysis (kJ/mol)
- C-C: C[C]=O + [CH2]C(=O)C=CO, 320
- C-C: [CH2]C(C)=O + O=[C]C=CO, 341
- C-C: [CH3] + O=[C]CC(=O)C=CO, 359
- C-H: CC(=O)[CH]C(=O)C=CO + [H], 381
- O-H: CC(=O)CC(=O)C=C[O] + [H], 391
- C-H: [CH2]C(=O)CC(=O)C=CO + [H], 402
- C-C: CC(=O)C[C]=O + [CH]=CO, 452
- C-H: CC(=O)CC(=O)[C]=CO + [H], 490
- C-O: [CH]=CC(=O)CC(C)=O + [OH], 498

CC(=O)CC(O)=CC(=O)CC(F)F:

- C-C: C[C]=O + [CH2]C(O)=CC(=O)CC(F)F, 297
- C-H: CC(=O)[CH]C(O)=CC(=O)CC(F)F + [H], 356
- C-C: [CH3] + O=[C]CC(O)=CC(=O)CC(F)F, 360
- C-C: [CH2]C(=O)C=C(O)CC(C)=O + F[CH]F, 369
- C-C: CC(=O)CC(O)=C[C]=O + [CH2]C(F)F, 375
- O-H: CC(=O)CC([O])=CC(=O)CC(F)F + [H], 391
- C-H: CC(=O)CC(O)=CC(=O)[CH]C(F)F + [H], 401
- C-H: [CH2]C(=O)CC(O)=CC(=O)CC(F)F + [H], 402
- C-H: CC(=O)CC(O)=CC(=O)C[C](F)F + [H], 431
- C-C: [CH]=C(O)CC(C)=O + O=[C]CC(F)F, 462
- C-H: CC(=O)CC(O)=[C]C(=O)CC(F)F + [H], 490
- C-O: CC(=O)C[C]=CC(=O)CC(F)F + [OH], 499
- C-F: CC(=O)CC(O)=CC(=O)C[CH]F + [F], 506

CC(=O)CC(O)=CC(=O)CS(C)=O:

- C-S: [CH2]C(=O)C=C(O)CC(C)=O + C[S]=O, 200
- C-S: CC(=O)CC(O)=CC(=O)C[S]=O + [CH3], 233
- C-C: C[C]=O + [CH2]C(O)=CC(=O)CS(C)=O, 297
- C-H: CC(=O)[CH]C(O)=CC(=O)CS(C)=O + [H], 358
- C-C: [CH3] + CS(=O)CC(=O)C=C(O)C[C]=O, 360
- C-C: CC(=O)CC(O)=C[C]=O + [CH2]S(C)=O, 371
- O-H: CC(=O)CC([O])=CC(=O)CS(C)=O + [H], 387
- C-H: CC(=O)CC(O)=CC(=O)[CH]S(C)=O + [H], 392
- C-H: [CH2]C(=O)CC(O)=CC(=O)CS(C)=O + [H], 399
- C-H: [CH2]S(=O)CC(=O)C=C(O)CC(C)=O + [H], 431
- C-C: [CH]=C(O)CC(C)=O + CS(=O)C[C]=O, 465
- C-H: CC(=O)CC(O)=[C]C(=O)CS(C)=O + [H], 488
- C-O: CC(=O)C[C]=CC(=O)CS(C)=O + [OH], 497

CC(=O)CCC(=O)C=C(O)C(=O)O:

- C-C: [CH2]C(C)=O + [CH2]C(=O)C=C(O)C(=O)O, 334
- C-C: C[C]=O + [CH2]CC(=O)C=C(O)C(=O)O, 356
- C-C: [CH3] + O=[C]CCC(=O)C=C(O)C(=O)O, 361
- C-C: [CH2]CC(C)=O + O=[C]C=C(O)C(=O)O, 385
- C-H: CC(=O)C[CH]C(=O)C=C(O)C(=O)O + [H], 389
- C-H: CC(=O)[CH]CC(=O)C=C(O)C(=O)O + [H], 397
- C-H: [CH2]C(=O)CCC(=O)C=C(O)C(=O)O + [H], 404
- O-H: CC(=O)CCC(=O)C=C([O])C(=O)O + [H], 409
- C-C: CC(=O)CC[C]=O + [CH]=C(O)C(=O)O, 442
- O-H: CC(=O)CCC(=O)C=C(O)C([O])=O + [H], 465
- C-H: CC(=O)CCC(=O)[C]=C(O)C(=O)O + [H], 474
- C-O: CC(=O)CCC(=O)C=[C]C(=O)O + [OH], 501